## Geometry, calculated (isolated molecules, Å, at the energy minimum)

21
C8H10O3
H 1.416 2.015 -0.571
H 1.869 3.574 1.382
H 1.703 -2.964 -2.452
H -2.367 -3.029 -1.341
C -1.596 -2.500 -0.781
O -0.679 2.529 1.581
C 2.158 2.526 1.409
C 1.297 1.703 0.469
H -2.970 -0.900 -0.311
C -0.161 1.820 0.784
H -1.567 -2.921 0.223
O -0.466 -0.764 1.173
C -1.957 -1.020 -0.701
H 2.049 2.177 2.433
O -0.975 1.035 -0.075
H 3.205 2.446 1.125
C -0.303 -2.706 -1.431
H 1.551 0.643 0.503
C 0.764 -2.833 -1.976
H -1.927 -0.548 -1.680
C -1.044 -0.281 0.238

Structure: C#CCCC(=O)OC(=O)CC